Enthalpies of homolysis (calculated, gas phase, 298.15 K, from a machine-learned potential, ±0.02 eV)

O=C1CC(C(=O)O)CN1

bond: radicals formed, enthalpy of homolysis (eV)
O-H: [O]C(=O)C1CNC(=O)C1 + [H], 4.772
C-O: O=[C]C1CNC(=O)C1 + [OH], 4.764
N-H: O=C1CC(C(=O)O)C[N]1 + [H], 4.684
C-H: O=C1[CH]C(C(=O)O)CN1 + [H], 4.177
C-H: O=C1CC(C(=O)O)[CH]N1 + [H], 4.024
C-H: O=C1C[C](C(=O)O)CN1 + [H], 3.903
C-C: O=C1C[CH]CN1 + O=[C]O, 3.877

CC(C)(O)CO

O-H: CC(C)([O])CO + [H], 4.617
O-H: CC(C)(O)C[O] + [H], 4.558
C-H: [CH2]C(C)(O)CO + [H], 4.439
C-O: C[C](C)CO + [OH], 4.247
C-O: [CH2]C(C)(C)O + [OH], 4.189
C-H: CC(C)(O)[CH]O + [H], 4.111
C-C: [CH3] + C[C](O)CO, 3.710
C-C: C[C](C)O + [CH2]O, 3.663